Relaxed molecules: calculated positions (Å); atoms in the order of the SMILES, hydrogens last

C1: at (-3.772, 0.020, -0.492)
C2: at (-2.906, 0.581, -1.331)
C3: at (-1.430, 0.711, -1.084)
O4: at (-0.808, 0.274, -2.307)
C5: at (0.486, 0.584, -2.481)
C6: at (1.305, 1.229, -1.641)
S7: at (2.949, 1.522, -2.191)
C8: at (3.760, 0.812, -0.753)
O9: at (3.216, 2.978, -2.122)
C10: at (-0.925, -0.060, 0.105)
C11: at (-0.708, 0.580, 1.321)
C12: at (-0.269, -0.125, 2.434)
C13: at (-0.031, -1.499, 2.348)
N14: at (0.479, -2.202, 3.438)
C15: at (-0.247, -2.142, 1.125)
C16: at (-0.695, -1.430, 0.023)
H17: at (-3.452, -0.415, 0.444)
H18: at (-4.825, -0.008, -0.727)
H19: at (-3.246, 1.013, -2.266)
H20: at (-1.189, 1.774, -0.954)
H21: at (0.843, 0.236, -3.441)
H22: at (1.032, 1.608, -0.667)
H23: at (3.520, -0.247, -0.688)
H24: at (4.829, 0.957, -0.887)
H25: at (3.419, 1.346, 0.132)
H26: at (-0.880, 1.646, 1.404)
H27: at (-0.098, 0.390, 3.369)
H28: at (0.269, -1.794, 4.334)
H29: at (0.286, -3.188, 3.426)
H30: at (-0.058, -3.205, 1.043)
H31: at (-0.859, -1.942, -0.916)

Bonds of each atom but hydrogen, with their lengths:
C1: C2 1.330, H17 1.081, H18 1.079
C2: C1 1.330, C3 1.502, H19 1.085
C3: C2 1.502, O4 1.440, C10 1.504, H20 1.098
O4: C3 1.440, C5 1.342
C5: O4 1.342, C6 1.339, H21 1.082
C6: C5 1.339, S7 1.758, H22 1.080
S7: C6 1.758, C8 1.797, O9 1.482
C8: S7 1.797, H23 1.088, H24 1.087, H25 1.088
O9: S7 1.482
C10: C3 1.504, C11 1.391, C16 1.392
C11: C10 1.391, C12 1.389, H26 1.083
C12: C11 1.389, C13 1.397, H27 1.081
C13: C12 1.397, N14 1.394, C15 1.399
N14: C13 1.394, H28 1.007, H29 1.005
C15: C13 1.399, C16 1.386, H30 1.083
C16: C10 1.392, C15 1.386, H31 1.082

Double bonds: C1=C2, C5=C6, S7=O9
Aromatic bonds: C10:C11, C10:C16, C11:C12, C12:C13, C13:C15, C15:C16

SMILES: C=C[C@H](O/C=C/[S@](C)=O)c1ccc(N)cc1

---

C1: at (0.808, -1.595, -1.058)
C2: at (1.470, -0.446, -0.365)
C3: at (0.928, 0.331, 0.579)
C4: at (-0.467, 0.240, 1.121)
Si5: at (-1.609, 1.395, 0.180)
H6: at (0.765, -1.421, -2.133)
H7: at (1.373, -2.516, -0.907)
H8: at (-0.209, -1.761, -0.708)
H9: at (2.489, -0.232, -0.664)
H10: at (1.532, 1.141, 0.971)
H11: at (-0.481, 0.513, 2.177)
H12: at (-0.865, -0.773, 1.050)
H13: at (-1.712, 0.944, -1.222)
H14: at (-1.061, 2.765, 0.200)
H15: at (-2.959, 1.412, 0.780)

Bonds of each atom but hydrogen, with their lengths:
C1: C2 1.496, H6 1.090, H7 1.091, H8 1.088
C2: C1 1.496, C3 1.337, H9 1.083
C3: C2 1.337, C4 1.499, H10 1.084
C4: C3 1.499, Si5 1.877, H11 1.091, H12 1.091
Si5: C4 1.877, H13 1.476, H14 1.476, H15 1.477

Double bond: C2=C3

SMILES: C/C=C\C[SiH3]

---

C1: at (-1.109, 0.511, -0.111)
C2: at (-1.252, -0.259, -1.194)
C3: at (-2.520, -0.329, -1.959)
C4: at (-3.849, -0.107, -1.299)
C5: at (-3.465, -1.487, -1.758)
O6: at (-0.005, 0.662, 0.664)
C7: at (1.136, -0.083, 0.262)
C8: at (2.263, 0.230, 1.180)
C9: at (3.447, 0.833, 0.859)
C10: at (4.318, 0.971, 1.973)
C11: at (3.772, 0.468, 3.118)
S12: at (2.208, -0.171, 2.849)
H13: at (-1.916, 1.123, 0.263)
H14: at (-0.427, -0.856, -1.564)
H15: at (-2.451, 0.018, -2.982)
H16: at (-3.865, 0.072, -0.235)
H17: at (-4.605, 0.421, -1.859)
H18: at (-3.961, -1.895, -2.624)
H19: at (-3.203, -2.203, -0.993)
H20: at (0.888, -1.149, 0.273)
H21: at (1.420, 0.192, -0.758)
H22: at (3.679, 1.168, -0.141)
H23: at (5.296, 1.424, 1.929)
H24: at (4.200, 0.449, 4.106)

Bonds of each atom but hydrogen, with their lengths:
C1: C2 1.337, O6 1.357, H13 1.080
C2: C1 1.337, C3 1.483, H14 1.083
C3: C2 1.483, C4 1.500, C5 1.508, H15 1.082
C4: C3 1.500, C5 1.504, H16 1.079, H17 1.079
C5: C3 1.508, C4 1.504, H18 1.078, H19 1.080
O6: C1 1.357, C7 1.421
C7: O6 1.421, C8 1.487, H20 1.095, H21 1.094
C8: C7 1.487, C9 1.367, S12 1.717
C9: C8 1.367, C10 1.421, H22 1.080
C10: C9 1.421, C11 1.365, H23 1.079
C11: C10 1.365, S12 1.711, H24 1.077
S12: C8 1.717, C11 1.711

Double bond: C1=C2
Aromatic bonds: C8:C9, C8:S12, C9:C10, C10:C11, C11:S12

SMILES: C(=C\C1CC1)/OCc1cccs1

---

N1: at (1.292, 3.192, 2.879)
C2: at (0.204, 3.145, 2.494)
C3: at (-1.190, 3.078, 2.024)
O4: at (-1.286, 3.043, 0.620)
C5: at (-0.900, 1.893, 0.007)
C6: at (-0.372, 0.806, 0.579)
C7: at (0.007, -0.390, -0.182)
C8: at (-0.585, -0.727, -1.405)
C9: at (-0.182, -1.852, -2.104)
C10: at (0.818, -2.676, -1.582)
C11: at (1.228, -3.847, -2.299)
N12: at (1.558, -4.792, -2.880)
C13: at (1.404, -2.365, -0.355)
C14: at (0.996, -1.233, 0.334)
H15: at (-1.710, 3.976, 2.341)
H16: at (-1.674, 2.208, 2.472)
H17: at (-1.063, 1.973, -1.057)
H18: at (-0.144, 0.786, 1.636)
H19: at (-1.385, -0.119, -1.804)
H20: at (-0.645, -2.107, -3.046)
H21: at (2.173, -3.007, 0.050)
H22: at (1.459, -0.988, 1.280)

Bonds of each atom but hydrogen, with their lengths:
N1: C2 1.155
C2: N1 1.155, C3 1.473
C3: C2 1.473, O4 1.408, H15 1.085, H16 1.092
O4: C3 1.408, C5 1.359
C5: O4 1.359, C6 1.337, H17 1.079
C6: C5 1.337, C7 1.467, H18 1.081
C7: C6 1.467, C8 1.400, C14 1.398
C8: C7 1.400, C9 1.384, H19 1.081
C9: C8 1.384, C10 1.397, H20 1.080
C10: C9 1.397, C11 1.433, C13 1.395
C11: C10 1.433, N12 1.157
N12: C11 1.157
C13: C10 1.395, C14 1.387, H21 1.081
C14: C7 1.398, C13 1.387, H22 1.081

Double bond: C5=C6
Triple bonds: N1#C2, C11#N12
Aromatic bonds: C7:C8, C7:C14, C8:C9, C9:C10, C10:C13, C13:C14

SMILES: N#CCO/C=C/c1ccc(C#N)cc1

---

C1: at (0.559, -3.753, -1.119)
C2: at (0.349, -2.430, -1.034)
C3: at (1.086, -1.475, -1.929)
C4: at (-0.601, -1.929, -0.044)
C5: at (-1.031, -0.678, 0.169)
O6: at (-0.646, 0.405, -0.567)
C7: at (-1.192, 1.647, -0.107)
C8: at (-0.606, 2.099, 1.198)
C9: at (-1.367, 2.308, 2.274)
C10: at (0.870, 2.367, 1.312)
N11: at (1.616, 1.940, 0.257)
O12: at (1.349, 2.953, 2.264)
H13: at (1.254, -4.162, -1.839)
H14: at (0.038, -4.446, -0.474)
H15: at (0.399, -0.857, -2.504)
H16: at (1.710, -0.802, -1.340)
H17: at (1.730, -2.022, -2.613)
H18: at (-1.036, -2.668, 0.616)
H19: at (-1.743, -0.467, 0.958)
H20: at (-2.277, 1.558, -0.015)
H21: at (-0.967, 2.356, -0.901)
H22: at (-2.435, 2.135, 2.248)
H23: at (-0.920, 2.670, 3.188)
H24: at (2.612, 2.015, 0.361)
H25: at (1.245, 1.235, -0.358)

Bonds of each atom but hydrogen, with their lengths:
C1: C2 1.342, H13 1.081, H14 1.081
C2: C1 1.342, C3 1.502, C4 1.461
C3: C2 1.502, H15 1.088, H16 1.091, H17 1.087
C4: C2 1.461, C5 1.340, H18 1.082
C5: C4 1.340, O6 1.365, H19 1.084
O6: C5 1.365, C7 1.433
C7: O6 1.433, C8 1.500, H20 1.093, H21 1.088
C8: C7 1.500, C9 1.334, C10 1.504
C9: C8 1.334, H22 1.082, H23 1.080
C10: C8 1.504, N11 1.361, O12 1.216
N11: C10 1.361, H24 1.004, H25 1.006
O12: C10 1.216

Double bonds: C1=C2, C4=C5, C8=C9, C10=O12

SMILES: C=C(C)/C=C\OCC(=C)C(N)=O

---

C1: at (1.645, -1.608, 1.756)
C2: at (0.531, -0.888, 1.871)
C3: at (0.435, 0.572, 1.573)
C4: at (1.638, 1.243, 0.879)
O5: at (2.811, 1.361, 1.116)
N6: at (0.850, 1.667, -0.153)
C7: at (-0.375, 1.024, 0.315)
C8: at (-0.877, -0.064, -0.596)
O9: at (-1.296, 0.554, -1.792)
C10: at (-1.765, -0.391, -2.728)
H11: at (2.576, -1.156, 1.441)
H12: at (1.647, -2.661, 1.997)
H13: at (-0.380, -1.364, 2.218)
H14: at (0.128, 1.129, 2.459)
H15: at (1.070, 2.124, -1.022)
H16: at (-1.175, 1.735, 0.524)
H17: at (-1.714, -0.595, -0.125)
H18: at (-0.080, -0.789, -0.795)
H19: at (-0.982, -1.111, -2.986)
H20: at (-2.060, 0.155, -3.619)
H21: at (-2.629, -0.936, -2.336)

Bonds of each atom but hydrogen, with their lengths:
C1: C2 1.331, H11 1.082, H12 1.080
C2: C1 1.331, C3 1.493, H13 1.085
C3: C2 1.493, C4 1.542, C7 1.563, H14 1.091
C4: C3 1.542, O5 1.203, N6 1.366
O5: C4 1.203
N6: C4 1.366, C7 1.461, H15 1.006
C7: C3 1.563, N6 1.461, C8 1.505, H16 1.091
C8: C7 1.505, O9 1.410, H17 1.097, H18 1.096
O9: C8 1.410, C10 1.410
C10: O9 1.410, H19 1.095, H20 1.086, H21 1.094

Double bonds: C1=C2, C4=O5

SMILES: C=C[C@H]1C(=O)N[C@H]1COC

---

C1: at (4.018, 2.200, -1.524)
C2: at (2.690, 1.876, -0.900)
O3: at (2.139, 2.669, -0.156)
C4: at (2.102, 0.533, -1.247)
C5: at (0.627, 0.311, -0.933)
C6: at (0.267, 0.177, 0.556)
O7: at (0.158, 1.403, 1.203)
O8: at (1.296, -0.608, 1.134)
C9: at (-1.075, -0.527, 0.696)
C10: at (-2.245, 0.199, 0.907)
C11: at (-3.469, -0.451, 0.994)
C12: at (-3.527, -1.839, 0.868)
C13: at (-4.789, -2.514, 0.954)
N14: at (-5.808, -3.062, 1.023)
C15: at (-2.358, -2.573, 0.658)
C16: at (-1.142, -1.915, 0.573)
H17: at (4.437, 3.091, -1.068)
H18: at (3.876, 2.371, -2.593)
H19: at (4.702, 1.359, -1.420)
H20: at (2.275, 0.368, -2.314)
H21: at (2.709, -0.212, -0.727)
H22: at (0.327, -0.612, -1.429)
H23: at (0.012, 1.112, -1.344)
H24: at (0.843, 1.989, 0.839)
H25: at (1.144, -0.598, 2.083)
H26: at (-2.186, 1.271, 1.015)
H27: at (-4.377, 0.109, 1.162)
H28: at (-2.412, -3.648, 0.565)
H29: at (-0.232, -2.478, 0.421)

Bonds of each atom but hydrogen, with their lengths:
C1: C2 1.503, H17 1.085, H18 1.092, H19 1.089
C2: C1 1.503, O3 1.219, C4 1.507
O3: C2 1.219
C4: C2 1.507, C5 1.524, H20 1.093, H21 1.093
C5: C4 1.524, C6 1.538, H22 1.090, H23 1.090
C6: C5 1.538, O7 1.391, O8 1.417, C9 1.522
O7: C6 1.391, H24 0.972
O8: C6 1.417, H25 0.961
C9: C6 1.522, C10 1.393, C16 1.395
C10: C9 1.393, C11 1.389, H26 1.079
C11: C10 1.389, C12 1.395, H27 1.080
C12: C11 1.395, C13 1.434, C15 1.396
C13: C12 1.434, N14 1.159
N14: C13 1.159
C15: C12 1.396, C16 1.385, H28 1.080
C16: C9 1.395, C15 1.385, H29 1.081

Double bond: C2=O3
Triple bond: C13#N14
Aromatic bonds: C9:C10, C9:C16, C10:C11, C11:C12, C12:C15, C15:C16

SMILES: CC(=O)CCC(O)(O)c1ccc(C#N)cc1

---

C1: at (-1.709, 1.626, -3.154)
C2: at (-0.704, 1.860, -2.312)
C3: at (-0.592, 1.228, -0.961)
C4: at (-0.654, 2.259, 0.155)
O5: at (-0.413, 1.662, 1.416)
O6: at (0.651, 0.566, -0.779)
C7: at (0.790, -0.625, -1.556)
C8: at (1.803, -1.518, -0.916)
C9: at (1.721, -1.911, 0.360)
N10: at (0.720, -1.498, 1.232)
C11: at (0.597, -2.010, 2.503)
C12: at (-0.534, -1.425, 3.309)
O13: at (1.330, -2.883, 2.924)
H14: at (-2.503, 0.938, -2.897)
H15: at (-1.767, 2.114, -4.116)
H16: at (0.093, 2.545, -2.583)
H17: at (-1.408, 0.506, -0.825)
H18: at (0.070, 3.054, -0.046)
H19: at (-1.648, 2.698, 0.190)
H20: at (0.515, 1.408, 1.422)
H21: at (-0.187, -1.124, -1.598)
H22: at (1.072, -0.374, -2.580)
H23: at (2.632, -1.875, -1.508)
H24: at (2.433, -2.585, 0.812)
H25: at (0.137, -0.722, 0.962)
H26: at (-1.388, -2.098, 3.240)
H27: at (-0.228, -1.375, 4.349)
H28: at (-0.834, -0.442, 2.956)

Bonds of each atom but hydrogen, with their lengths:
C1: C2 1.332, H14 1.082, H15 1.080
C2: C1 1.332, C3 1.496, H16 1.085
C3: C2 1.496, C4 1.521, O6 1.420, H17 1.098
C4: C3 1.521, O5 1.416, H18 1.094, H19 1.087
O5: C4 1.416, H20 0.962
O6: C3 1.420, C7 1.429
C7: O6 1.429, C8 1.494, H21 1.098, H22 1.091
C8: C7 1.494, C9 1.338, H23 1.079
C9: C8 1.338, N10 1.390, H24 1.080
N10: C9 1.390, C11 1.376, H25 1.007
C11: N10 1.376, C12 1.507, O13 1.215
C12: C11 1.507, H26 1.089, H27 1.085, H28 1.087
O13: C11 1.215

Double bonds: C1=C2, C8=C9, C11=O13

SMILES: C=C[C@H](CO)OC/C=C\NC(C)=O